Electron affinities of radicals (computed, isolated molecules, 298.15 K, ±0.5 kcal/mol)

radical: anion, electron affinity (kcal/mol)
- [CH2]S(=O)(=O)c1cc(C#N)nc(SC)c1: [CH2-]S(=O)(=O)c1cc(C#N)nc(SC)c1, 71.3
- COCc1cc([N]C(C)=O)no1: COCc1cc([N-]C(C)=O)no1, 73.0
- [CH2]C(=O)Nc1cc(COC)on1: [CH2-]C(=O)Nc1cc(COC)on1, 50.5